Geometry (calculated, isolated molecules, Å, at the energy minimum)

25
C12H6N4O3
O 1.5632 0.1963 -1.1480
H -2.4477 5.6104 -1.3121
N -2.2334 3.7055 -0.5061
C -0.8715 -2.5012 2.3930
N -0.6130 4.6215 -1.8287
C -1.1708 -1.2659 1.8476
C -0.2221 3.4335 -1.4656
C 0.9310 -2.7654 0.8151
N 2.9134 -4.2888 0.1309
C 1.3945 -0.9785 -0.9187
C 0.1854 -3.2479 1.8896
H 0.9941 1.9592 -1.4273
C 0.6319 -1.5172 0.2407
H 2.3799 -1.5083 -2.4100
N -1.1682 2.8413 -0.6672
C -1.8349 4.7313 -1.2189
C 2.0330 -3.5820 0.3866
O 0.9125 2.8557 -1.7970
O 1.8707 -1.9386 -1.7101
H 0.4453 -4.2031 2.3203
H -1.4533 -2.8813 3.2195
C -1.0764 1.6264 -0.1152
C -0.4201 -0.7555 0.7800
H -1.9836 -0.6718 2.2379
C -0.7599 0.5245 0.2635
SMILES: N#Cc1cccc(C#Cn2ncnc2O)c1C(=O)O

26
C13H9N3O
C -2.2093 2.4916 -2.2120
O -0.6449 -1.3229 -1.4511
N 3.2606 -2.3517 1.9118
C 1.3724 -1.6109 0.6155
H -0.8706 1.5013 1.2784
N 0.5765 -0.5000 0.2923
C -1.8735 2.9897 0.1163
C -0.3651 -0.4130 -0.6939
C -1.5604 1.2767 -2.0429
H -2.8736 4.3022 -1.2543
C 1.1592 -2.8992 0.1331
C -2.3669 3.3557 -1.1358
H 0.8241 0.3565 0.7566
C 3.0529 -3.5860 1.4429
C -1.2109 1.7730 0.2885
H 0.3552 -3.1024 -0.5531
C -1.0457 0.9190 -0.7969
H -2.5973 2.7662 -3.1816
H -1.4433 0.5846 -2.8641
H 3.7378 -4.3489 1.7868
C 2.0248 -3.8962 0.5646
H 1.8986 -4.9111 0.2169
C -2.0542 3.8624 1.2409
C 2.4338 -1.3987 1.4996
N -2.1959 4.5639 2.1515
H 2.6156 -0.4019 1.8898
SMILES: N#Cc1cccc(C(=O)Nc2cccnc2)c1

22
C9H6N6O
C -0.5131 0.5049 0.7711
H -0.1940 -0.9874 -1.5654
N -3.9426 2.9672 0.9877
H 3.6178 -1.3669 1.5679
O -0.7257 0.7594 1.9436
H 1.6508 0.0312 2.1683
H -2.4813 1.9702 2.1017
C -2.3984 1.8090 -0.0003
H -1.0613 0.8771 -1.1961
N 1.7572 -3.0950 -3.4703
C 1.7496 -2.5301 -2.4595
H 3.6592 -2.5607 -0.6058
C 0.6247 -0.3551 0.3378
N -3.1529 2.3130 -0.9456
N -1.3046 1.0035 -0.2288
C 0.6398 -1.0310 -0.8783
C 1.7374 -1.8259 -1.2095
N -4.1052 3.0303 -0.2859
C 1.6951 -0.4881 1.2221
C 2.8161 -1.9437 -0.3325
C 2.7879 -1.2734 0.8837
N -2.8563 2.1916 1.1940
SMILES: N#Cc1cccc(C(=O)Nc2nnn[nH]2)c1

48
C18H24BrN3OS
H -0.7796 0.6313 -4.4751
H 1.7142 1.1072 -0.7392
C -2.8166 0.8820 -3.8179
C 1.6277 1.1835 2.2794
H -0.1129 0.0156 2.5250
H 0.3764 2.6578 -0.7019
H 0.5465 2.6794 1.7781
C 2.7355 -3.8025 2.1444
H 4.5313 -2.6938 1.7889
C 1.3505 -3.7250 2.2969
H -0.4538 -0.7740 0.2707
C -1.3968 0.3511 -3.6200
H -3.0705 0.9542 -4.8734
C 1.4163 -1.3094 1.9550
N -0.2132 2.5794 0.1177
C -0.9048 1.2685 0.1680
C 0.7249 0.0312 1.8265
H 1.9147 -0.6168 -0.5476
H 3.3844 -0.5348 1.6216
H -1.4370 -0.7417 -3.6032
C -1.6569 0.9548 -1.1550
C 0.1297 0.1432 0.3978
C 3.4584 -2.6469 1.9042
H 2.3765 1.4225 1.5158
H -2.6199 2.9050 -0.8399
O 0.8878 2.3325 2.6237
H -0.2993 1.8391 -2.5501
H -3.7405 1.5702 -1.0429
C 2.8026 -1.4256 1.8111
N 0.0671 -5.9305 2.7462
H 0.0918 -1.1271 -2.0295
C -2.7935 1.9806 -1.3925
H -2.6441 1.8701 1.0616
C -0.6932 0.8388 -2.3439
C 0.7028 -2.4869 2.2049
S -3.0064 2.5244 -3.1049
H -3.5538 0.2300 -3.3479
Br -1.1666 -2.4490 2.4445
C 1.1688 0.1601 -0.7197
N -1.8645 1.2543 1.2520
H 2.1636 0.8761 3.1775
H 3.2205 -4.7645 2.2201
H 1.1884 -0.0536 -2.8766
C 0.6181 -4.9312 2.5489
H -0.8998 3.3211 0.0480
C 0.4758 -0.1023 -2.0502
H -1.4279 1.5762 2.1083
H -2.1226 -0.0241 -1.0054
SMILES: N#Cc1cccc([C@@H](CO)[C@@H]2CC[C@H]3CCSC[C@@H]3C2(N)N)c1Br

19
C9H6N2O2
C 0.2188 -0.1856 -0.2983
H -0.3349 0.2839 1.7304
N 1.8141 -1.6601 0.9888
O 1.4973 -1.4501 4.3573
C -1.7887 1.6429 -1.0092
C 1.2906 -1.1610 -0.0668
C -0.5270 0.4736 0.6892
H -2.0855 1.8793 1.0954
H 1.7576 -1.5622 -0.9594
H -2.5587 2.3453 -1.2918
C -1.5184 1.3770 0.3256
C -1.0510 0.9894 -1.9971
C -1.3168 1.2466 -3.3834
N -1.5327 1.4525 -4.5023
O 1.2327 -1.1612 2.1694
H 2.6161 -2.4427 2.9601
C -0.0559 0.0833 -1.6424
C 1.8356 -1.7355 3.2541
H 0.5069 -0.4154 -2.4195
SMILES: N#Cc1cccc(/C=N\OC=O)c1

16
C8H4ClF2N
C -1.0756 1.4511 0.2123
H 0.5119 -1.2925 -2.2417
H 0.3894 0.3254 3.0520
Cl 1.7104 -1.7373 1.7448
C -0.7409 1.3815 1.5548
F 2.2341 -1.4104 -1.2651
N -1.2082 0.6976 -3.1763
C 0.6478 -0.5363 1.1181
H -1.1474 2.0991 2.2518
C 0.8806 -1.4769 -1.2349
C 0.3275 -0.4924 -0.2394
C 0.1189 0.3906 2.0088
C -0.9070 0.6118 -2.0614
H -1.7419 2.2151 -0.1586
C -0.5417 0.5167 -0.6752
F 0.5421 -2.7430 -0.8901
SMILES: N#Cc1cccc(Cl)c1C(F)F